Computed bond lengths and angles (gas phase, atoms numbered as in the SMILES, hydrogens last)

**O=C(O)C(=S)Cc1ccc(F)cc1**

bond: length (Å)
- O1=C2: 1.202
- C2-O3: 1.329
- C2-C4: 1.524
- C4=S5: 1.621
- C4-C6: 1.500
- C6-C7: 1.516
- C7:C8: 1.393
- C8:C9: 1.390
- C9:C10: 1.382
- C10-F11: 1.342
- C10:C12: 1.383
- C12:C13: 1.389
- C13:C7: 1.394

angle: value (degrees)
- O1-C2-O3: 122.6
- O1-C2-C4: 121.2
- O3-C2-C4: 116.2
- C2-C4-S5: 120.6
- C2-C4-C6: 115.0
- S5-C4-C6: 124.4
- C4-C6-C7: 109.3
- C6-C7-C8: 121.1
- C6-C7-C13: 119.7
- C8-C7-C13: 119.3
- C7-C8-C9: 120.6
- C8-C9-C10: 118.6
- C9-C10-F11: 118.9
- C9-C10-C12: 122.3

**O=C(O)CC(=S)CB(O)O**

bond: length (Å)
- O1=C2: 1.207
- C2-O3: 1.339
- C2-C4: 1.505
- C4-C5: 1.507
- C5=S6: 1.623
- C5-C7: 1.501
- C7-B8: 1.595
- B8-O9: 1.361
- B8-O10: 1.353

angle: value (degrees)
- O1-C2-O3: 122.3
- O1-C2-C4: 126.3
- O3-C2-C4: 111.4
- C2-C4-C5: 112.8
- C4-C5-S6: 120.3
- C4-C5-C7: 117.1
- S6-C5-C7: 122.7
- C5-C7-B8: 113.9
- C7-B8-O9: 117.0
- C7-B8-O10: 123.5
- O9-B8-O10: 119.4

**O=C(O)CC(=S)CC1CC1**

bond: length (Å)
- O1=C2: 1.202
- C2-O3: 1.347
- C2-C4: 1.507
- C4-C5: 1.506
- C5=S6: 1.622
- C5-C7: 1.506
- C7-C8: 1.510
- C8-C9: 1.505
- C9-C10: 1.504
- C10-C8: 1.500

angle: value (degrees)
- O1-C2-O3: 122.8
- O1-C2-C4: 126.8
- O3-C2-C4: 110.5
- C2-C4-C5: 113.9
- C4-C5-S6: 120.5
- C4-C5-C7: 117.1
- S6-C5-C7: 122.4
- C5-C7-C8: 113.1
- C7-C8-C9: 120.1
- C7-C8-C10: 118.7
- C9-C8-C10: 60.0
- C8-C9-C10: 59.8
- C9-C10-C8: 60.1

**O=C(O)CC(=S)CCO**

bond: length (Å)
- O1=C2: 1.208
- C2-O3: 1.336
- C2-C4: 1.507
- C4-C5: 1.519
- C5=S6: 1.622
- C5-C7: 1.498
- C7-C8: 1.537
- C8-O9: 1.410

angle: value (degrees)
- O1-C2-O3: 122.7
- O1-C2-C4: 124.4
- O3-C2-C4: 112.9
- C2-C4-C5: 110.9
- C4-C5-S6: 120.5
- C4-C5-C7: 116.7
- S6-C5-C7: 122.8
- C5-C7-C8: 111.6
- C7-C8-O9: 113.2